Computed conformers (isolated molecules, atoms numbered as in the SMILES, hydrogens last, machine-learned potential, ±0.4 kJ/mol)

**CC(=O)O[C@H]1CC[C@@H](S)C1=O**

conformer	shape	ΔE (kJ/mol)
1	C1-C2-O4-C5 175°; C2-O4-C5-C6 153°; C7-C8-S9-H21 160°	0.0
2	C1-C2-O4-C5 -178°; C2-O4-C5-C6 -70°; C7-C8-S9-H21 79°	1.5
3	C1-C2-O4-C5 -178°; C2-O4-C5-C6 -67°; C7-C8-S9-H21 138°	4.5
4	C1-C2-O4-C5 -179°; C2-O4-C5-C6 -73°; C7-C8-S9-H21 66°	5.2
5	C1-C2-O4-C5 -177°; C2-O4-C5-C6 -70°; C7-C8-S9-H21 153°	5.5

**CNc1cc(CCO)ncc1OC[C@](F)(OC)C(=O)OC**

conformer	shape	ΔE (kJ/mol)
1	C1-N2-C3-C4 10°; C4-C5-C6-C7 -142°; C5-C6-C7-O8 -69°; C6-C7-O8-H31 52°; C10-C11-O12-C13 1°; hydrogen bond O8-H···N9 1.98 Å	0.0
2	C1-N2-C3-C4 14°; C4-C5-C6-C7 145°; C5-C6-C7-O8 69°; C6-C7-O8-H31 -53°; C10-C11-O12-C13 -1°; hydrogen bond O8-H···N9 1.99 Å	5.8
3	C1-N2-C3-C4 -13°; C4-C5-C6-C7 -98°; C5-C6-C7-O8 179°; C6-C7-O8-H31 66°; C10-C11-O12-C13 -11°	11.7
4	C1-N2-C3-C4 -16°; C4-C5-C6-C7 -99°; C5-C6-C7-O8 62°; C6-C7-O8-H31 -60°; C10-C11-O12-C13 -14°	17.1
5	C1-N2-C3-C4 -17°; C4-C5-C6-C7 -109°; C5-C6-C7-O8 180°; C6-C7-O8-H31 175°; C10-C11-O12-C13 64°; hydrogen bond N2-H···O16 2.27 Å	20.3

**C=CN(C(C)=O)[C@]1(C(=O)O[C@H]2CC[C@H](Cl)C2)CCNC1**

conformer	shape	ΔE (kJ/mol)
1	C1-C2-N3-C4 -77°; C2-N3-C4-C5 16°; C2-N3-C7-C8 101°; N3-C7-C8-O9 155°; C7-C8-O10-C11 175°	0.0
2	C1-C2-N3-C4 -122°; C2-N3-C4-C5 -14°; C2-N3-C7-C8 -103°; N3-C7-C8-O9 -159°; C7-C8-O10-C11 -175°	0.2
3	C1-C2-N3-C4 -123°; C2-N3-C4-C5 -13°; C2-N3-C7-C8 -103°; N3-C7-C8-O9 -159°; C7-C8-O10-C11 -176°	0.8
4	C1-C2-N3-C4 -141°; C2-N3-C4-C5 -17°; C2-N3-C7-C8 41°; N3-C7-C8-O9 -137°; C7-C8-O10-C11 178°; hydrogen bond N19-H···O6 2.22 Å	3.1
5	C1-C2-N3-C4 -39°; C2-N3-C4-C5 -27°; C2-N3-C7-C8 -94°; N3-C7-C8-O9 -163°; C7-C8-O10-C11 174°	7.3